**Computed bonds broken and formed (gas phase, 298.15 K, bond dissociation enthalpies in kcal/mol, ±0.5 kcal/mol)**

COCc1cccc(CCl)c1 + water, O → COCO + chloromethylbenzene, ClCc1ccccc1; broken C-C in COCc1cccc(CCl)c1 99.3, O-H in water, O 118.6; formed C-O in COCO 97.7, C-H in chloromethylbenzene, ClCc1ccccc1 112.8; ΔH 217.9 - 210.5 = 7.4 kcal/mol

Nc1cccc(C=CCBr)c1 + hydrogen bromide, Br → BrCC=Cc1cccc(Br)c1 + ammonia, N; broken C-N in Nc1cccc(C=CCBr)c1 104.3, Br-H in hydrogen bromide, Br 87.2; formed C-Br in BrCC=Cc1cccc(Br)c1 82.0, N-H in ammonia, N 107.2; ΔH 191.5 - 189.2 = 2.3 kcal/mol